**Proton affinities of NC(=S)CC1CO1, calculated (gas phase, 298.15 K, from a machine-learned potential, ±0.019 eV)**

ion formed: atom | proton affinity (eV)
- NC(=[SH+])CC1CO1: S | 9.229